Bond strengths (computed, gas phase, 298.15 K, ±2 kJ/mol):

C#CCCC=C=O:

bond: radicals formed | bond dissociation enthalpy (kJ/mol)
C-C: [C]#C + [CH2]CC=C=O | 525
C-C: C#C[CH2] + [CH2]C=C=O | 282
C-C: C#CC[CH2] + [CH]=C=O | 389
C-H: [C]#CCCC=C=O + hydrogen atom, [H] | 558
C-H: C#C[CH]CC=C=O + hydrogen atom, [H] | 376
C-H: C#CC[CH]C=C=O + hydrogen atom, [H] | 375
C-H: C#CCC[C]=C=O + hydrogen atom, [H] | 424

C=C(C)C(=C=O)CCC(C)=O:

C-C: C=[C]C(=C=O)CCC(C)=O + methyl radical, [CH3] | 404
C-C: C=[C]C + CC(=O)CC[C]=C=O | 433
C-C: C=C(C)[C]=C=O + [CH2]CC(C)=O | 363
C-C: [CH2]C(=C=O)C(=C)C + [CH2]C(C)=O | 319
C-C: [CH2]CC(=C=O)C(=C)C + acetyl radical, C[C]=O | 356
C-C: C=C(C)C(=C=O)CC[C]=O + methyl radical, [CH3] | 357
C-H: [CH]=C(C)C(=C=O)CCC(C)=O + hydrogen atom, [H] | 473
C-H: [CH2]C(=C)C(=C=O)CCC(C)=O + hydrogen atom, [H] | 384
C-H: C=C(C)C(=C=O)[CH]CC(C)=O + hydrogen atom, [H] | 385
C-H: C=C(C)C(=C=O)C[CH]C(C)=O + hydrogen atom, [H] | 390
C-H: [CH2]C(=O)CCC(=C=O)C(=C)C + hydrogen atom, [H] | 403

C=C(C)CC(=C=O)c1ccc(OC)cc1:

C-C: C=[C]CC(=C=O)c1ccc(OC)cc1 + methyl radical, [CH3] | 417
C-C: C=[C]C + [CH2]C(=C=O)c1ccc(OC)cc1 | 369
C-C: [CH2]C(=C)C + COc1ccc([C]=C=O)cc1 | 289
C-C: C=C(C)C[C]=C=O + COc1cc[c]cc1 | 444
C-O: C=C(C)CC(=C=O)c1cc[c]cc1 + methoxy radical, C[O] | 426
C-O: C=C(C)CC(=C=O)c1ccc([O])cc1 + methyl radical, [CH3] | 251
C-H: [CH]=C(C)CC(=C=O)c1ccc(OC)cc1 + hydrogen atom, [H] | 469
C-H: [CH2]C(=C)CC(=C=O)c1ccc(OC)cc1 + hydrogen atom, [H] | 371
C-H: C=C(C)[CH]C(=C=O)c1ccc(OC)cc1 + hydrogen atom, [H] | 340
C-H: C=C(C)CC(=C=O)c1[c]cc(OC)cc1 + hydrogen atom, [H] | 470
C-H: C=C(C)CC(=C=O)c1c[c]c(OC)cc1 + hydrogen atom, [H] | 471
C-H: [CH2]Oc1ccc(C(=C=O)CC(=C)C)cc1 + hydrogen atom, [H] | 408